Proton affinities, computed (gas phase, 298.15 K, ±2 kJ/mol)

CSc1ccc([Si](C)(C)C)o1

ion formed,atom,proton affinity (kJ/mol)
C[SH+]c1ccc([Si](C)(C)C)o1,S,838.3

OCC1CCCC(c2ccccc2)N1

ion formed,atom,proton affinity (kJ/mol)
OCC1CCCC(c2ccccc2)[NH2+]1,N,981.7